Bond strengths of OC(=CC(F)(F)F)Cc1ccccc1, computed (isolated molecules, 298.15 K, ±0.03 eV):

bond  radicals formed                                    bond dissociation enthalpy (eV)
C-H   OC([CH]c1ccccc1)=CC(F)(F)F + hydrogen atom ([H])   3.726
O-H   [O]C(=CC(F)(F)F)Cc1ccccc1 + hydrogen atom ([H])    3.941
C-C   O[C]=CC(F)(F)F + benzyl radical ([CH2]c1ccccc1)    4.011
C-C   [CH2]C(O)=CC(F)(F)F + phenyl radical ([c]1ccccc1)  4.032
C-O   hydroxyl radical ([OH]) + FC(F)(F)C=[C]Cc1ccccc1   4.836
C-H   OC(=CC(F)(F)F)Cc1c[c]ccc1 + hydrogen atom ([H])    4.892
C-H   OC(=CC(F)(F)F)Cc1[c]cccc1 + hydrogen atom ([H])    4.897
C-C   [CH]=C(O)Cc1ccccc1 + F[C](F)F                      4.897
C-H   OC(=CC(F)(F)F)Cc1cc[c]cc1 + hydrogen atom ([H])    4.901
C-H   OC(=[C]C(F)(F)F)Cc1ccccc1 + hydrogen atom ([H])    5.069
C-F   OC(=C[C](F)F)Cc1ccccc1 + fluorine atom ([F])       5.143